Reaction energies, calculated (isolated molecules, 298.15 K, from a machine-learned potential, ±0.8 kcal/mol)

reaction                                                                                                               heat of reaction (kcal/mol)  Gibbs energy of reaction (kcal/mol)
C=Cc1cc2cccc(C(C)(C)C)c2[nH]1 + nitric acid (O[N+](=O)[O-]) → C=Cc1cc2c([N+](=O)[O-])ccc(C(C)(C)C)c2[nH]1 + water (O)  -31.8                        -30.4
C=Cc1cc2cccc(C(C)C)c2[nH]1 + bromine (BrBr) → CC(C)c1cccc2cc(C(Br)CBr)[nH]c12                                          -25.3                        -13.3
C=Cc1cc2cccc(C(N)=O)c2[nH]1 + bromine (BrBr) → NC(=O)c1cccc2cc(C(Br)CBr)[nH]c12                                        -24.3                        -12.6
C=Cc1cc2cccc(C)c2[nH]1 + nitric acid (O[N+](=O)[O-]) → C=Cc1cc2ccc([N+](=O)[O-])c(C)c2[nH]1 + water (O)                -29.4                        -27.6
C=Cc1cc2cccc(C3CC3)c2[nH]1 + chlorine (ClCl) → C=Cc1[nH]c2c(C3CC3)cccc2c1Cl + hydrogen chloride (Cl)                   -28.2                        -27.9
C=Cc1cc2cccc(C=O)c2[nH]1 + hydrogen peroxide (OO) → C=Cc1cc2cccc(C(=O)O)c2[nH]1 + water (O)                            -86.6                        -85.2
C=Cc1cc2cccc(CC)c2[nH]1 + chlorine (ClCl) → C=Cc1cc2c(Cl)ccc(CC)c2[nH]1 + hydrogen chloride (Cl)                       -30.3                        -29.9
C=Cc1cc2cccc(CN)c2[nH]1 + chlorine (ClCl) → C=Cc1cc2cc(Cl)cc(CN)c2[nH]1 + hydrogen chloride (Cl)                       -29.6                        -29.2
C=Cc1cc2cccc(Cc3ccccc3)c2[nH]1 + water (O) → OCCc1cc2cccc(Cc3ccccc3)c2[nH]1                                            -6.8                         4.8
C=Cc1cc2cccc(N(C)C)c2[nH]1 + 1,3-butadiene (C=CC=C) → CN(C)c1cccc2cc(C3CC=CCC3)[nH]c12                                 -36.3                        -21.4
C=Cc1cc2cccc(N)c2[nH]1 + water (O) → CC(O)c1cc2cccc(N)c2[nH]1                                                          -8.8                         2.3
C=Cc1cc2cccc(NC(C)=O)c2[nH]1 + 1,3-butadiene (C=CC=C) → CC(=O)Nc1cccc2cc(C3CC=CCC3)[nH]c12                             -36.6                        -21.8